Geometry, computed (isolated molecules, Å, at the energy minimum)

41
C14H23N3S
H -3.55 0.70 0.48
H 2.08 -0.14 0.31
C 3.04 -2.53 -0.81
C 2.19 -2.30 0.44
H -3.29 1.77 -0.90
C -0.47 1.67 -1.36
C 1.41 -0.99 0.47
C -2.02 1.68 4.41
H 1.00 -0.85 1.47
H 1.48 -3.12 0.54
H 3.47 -3.53 -0.75
C -1.67 1.80 2.15
C -3.22 1.69 0.18
H 2.85 -2.35 1.31
C 0.26 -0.97 -0.54
C 2.31 -2.37 -2.15
H 2.77 -0.29 -2.11
H -2.56 1.66 5.34
H -1.58 3.02 0.44
H 1.42 -3.01 -2.18
S -0.14 1.57 2.88
C -0.98 -0.23 -0.03
H 2.98 -2.75 -2.93
H -1.31 1.44 -2.03
H -0.06 -2.01 -0.69
C 1.96 -0.92 -2.48
H 1.94 -0.77 -3.56
H -3.91 2.42 0.61
C -1.80 1.97 0.66
H -1.23 -0.57 0.97
H -1.83 -0.47 -0.69
H -3.68 1.96 2.96
H 3.88 -1.83 -0.80
N -0.71 1.53 4.43
N -0.74 1.21 -0.00
C 0.64 -0.40 -1.91
C -2.62 1.83 3.13
H 1.51 1.35 -1.37
H -0.34 2.75 -1.33
H -0.17 -0.67 -2.61
N 0.71 1.06 -1.92

Structure: C[C@@H](c1ccns1)N1CN[C@H]2CCCCC[C@H]2C1

24
C10H11NO2
H 0.48 0.71 2.79
N 2.18 1.28 -3.13
C -0.02 -0.90 -1.05
O 2.67 0.42 -3.85
O 2.43 2.47 -3.19
C -1.61 -1.73 1.46
C -1.20 -0.53 2.26
C -1.62 -0.37 0.82
H -0.78 2.10 0.29
C 1.20 0.85 -2.12
C 0.61 1.80 -1.31
H -2.56 -2.20 1.67
H 0.91 -0.74 1.89
H 1.39 -1.21 -2.67
C 0.91 -0.50 -2.01
C 0.24 -0.35 2.66
H -2.60 0.07 0.68
H -0.81 -2.41 1.18
H -0.27 -1.95 -0.97
C -0.63 0.02 -0.21
H 0.45 -0.87 3.59
C -0.31 1.38 -0.36
H 0.87 2.84 -1.42
H -1.92 -0.17 2.99

Structure: C[C@@H]1C[C@@H]1c1ccc([N+](=O)[O-])cc1

24
C10H11NO2
H -1.83 0.26 -0.41
O -2.15 -4.44 0.05
C 1.18 3.21 -1.37
H 0.67 4.06 -1.83
O -0.20 -5.00 0.79
C 0.19 2.23 -0.81
C -0.37 2.43 0.56
C 1.05 -1.10 0.76
H -1.39 2.15 0.76
H -2.50 -2.12 -0.36
H 1.81 2.74 -2.13
C -0.61 -2.77 0.38
H -0.49 1.78 -1.53
C -1.12 -0.49 -0.07
H -0.01 3.27 1.13
H 2.05 -0.82 1.08
C 0.67 -2.44 0.79
H 1.35 -3.21 1.12
C 0.61 1.30 0.31
H 1.82 3.59 -0.58
H 1.61 1.46 0.68
C -1.51 -1.81 -0.05
C 0.17 -0.11 0.33
N -1.02 -4.18 0.41

Structure: C[C@@H]1C[C@H]1c1ccc([N+](=O)[O-])cc1

45
C14H21ClF2N6O
H -0.45 2.75 -1.52
C -2.60 0.31 2.26
C -0.37 -3.50 -0.32
H -3.22 0.51 3.14
O 0.69 -3.23 0.22
H -2.22 -0.81 0.06
H -3.29 0.26 1.42
C -1.23 -1.26 0.15
C 2.98 0.47 0.36
H -1.54 -1.12 3.49
H 3.16 3.20 -1.57
N 4.70 2.22 -0.69
H -0.30 -2.08 1.79
H 2.38 -0.32 0.80
C 0.93 2.19 -3.01
N -1.36 -2.57 -0.46
C 0.63 2.63 -1.59
N 5.14 1.23 0.07
C 2.42 1.52 -0.39
H -0.66 -0.13 -1.57
H -1.59 -4.91 -1.44
H 0.64 0.59 1.08
H -0.72 -5.57 -0.04
H 0.17 -5.17 -1.51
H 0.68 -0.96 -0.78
C -1.61 1.47 2.06
F 0.09 1.19 -3.38
F 0.68 3.24 -3.84
H -0.77 1.36 2.74
C -0.24 -0.39 -0.60
C -1.93 -1.03 2.48
C 3.40 2.36 -0.93
N 1.08 1.69 -0.59
C -1.09 1.73 0.63
H -2.13 2.38 2.36
C -0.66 -4.87 -0.88
N 4.28 0.36 0.57
H -2.28 -2.90 -0.69
C 0.12 0.88 0.18
Cl -3.31 -2.31 2.46
H 1.95 1.85 -3.18
H -1.91 1.65 -0.08
H 1.08 3.62 -1.44
H -0.76 2.77 0.62
N -0.91 -1.31 1.57

Structure: CC(=O)N[C@@H]1C[C@@H](N(CC(F)F)c2cnnnc2)CCC[C@@H](Cl)N1

45
C14H21ClF2N6O
H 2.60 1.86 3.04
H 1.05 -4.01 -3.36
N -1.02 0.15 -2.46
H -0.38 -2.40 -2.64
H -4.12 0.39 -1.22
H -1.28 -1.43 -0.21
C -0.75 1.88 3.15
H -3.17 1.85 0.42
C -3.06 0.31 -1.03
C 1.90 -3.62 -2.80
C -0.59 0.41 0.70
N -0.86 2.63 4.24
Cl -2.91 -1.86 -2.69
C -2.55 1.63 -0.45
C 1.96 0.41 1.02
C 1.57 2.03 3.32
H 2.15 -4.31 -2.00
H 1.95 0.01 0.01
N 0.36 -1.80 -2.32
F 2.04 -1.85 1.72
O 2.50 -1.62 -1.63
N 0.62 0.71 1.49
H -2.88 0.45 -3.16
H 2.76 -3.54 -3.46
H -0.73 0.19 -3.43
H 0.89 0.07 -1.72
C -0.38 -0.81 -0.22
F 3.93 -0.76 1.51
C 0.49 1.50 2.60
C 2.64 -0.64 1.89
H -1.69 1.59 2.72
N 1.42 2.79 4.40
N 0.22 3.08 4.87
H -0.43 1.87 -0.87
H 2.61 -0.42 2.96
C -1.08 1.67 -0.01
H -2.72 2.44 -1.16
H -2.95 -0.49 -0.30
C 1.63 -2.27 -2.20
H -1.34 0.10 1.43
H -0.96 2.52 0.67
H 0.41 -1.43 0.19
H 2.59 1.30 1.01
C -2.40 -0.08 -2.34
C -0.01 -0.54 -1.68

Structure: CC(=O)N[C@@H]1C[C@@H](N(CC(F)F)c2cnnnc2)CCC[C@H](Cl)N1

45
C14H21ClF2N6O
C 0.07 -1.55 2.55
C -1.06 -2.54 2.38
H -2.64 -1.18 -0.37
F -4.14 0.24 -1.48
C -2.11 1.40 -1.21
C -3.42 1.28 -1.96
H 1.15 -0.97 -2.32
H -3.32 1.15 -3.03
H 3.84 1.63 3.43
H 2.19 -0.75 0.10
C -0.37 0.56 -2.66
H -1.69 2.39 -1.41
F -4.15 2.41 -1.73
C 1.54 -0.47 0.92
C 0.38 0.35 0.34
N 0.12 1.71 -4.71
C -1.59 -2.49 0.95
H 5.09 1.81 2.18
N -1.17 0.35 -1.56
H -0.33 -0.54 2.52
H -0.11 0.91 1.14
C -0.62 1.55 -3.61
H -2.54 -3.02 0.93
C 3.21 1.26 1.38
O 3.29 1.51 0.19
N 1.48 -0.01 -4.07
H -0.71 -3.54 2.61
C 4.04 1.97 2.41
N 1.05 -1.68 1.52
H 0.85 1.09 -0.31
C -0.64 -0.48 -0.45
N 2.34 0.33 1.85
H -0.91 -3.04 0.30
H -2.34 1.35 -0.15
Cl 0.79 -1.68 4.23
C -1.82 -1.09 0.34
N 1.15 0.93 -4.94
H 3.85 3.04 2.34
C 0.77 -0.19 -2.96
H -0.13 -1.32 -0.92
H -2.16 -0.40 1.12
H -1.84 -2.29 3.10
H 2.31 0.10 2.83
H -1.44 2.26 -3.53
H 1.75 -2.38 1.71

Structure: CC(=O)N[C@@H]1C[C@H](N(CC(F)F)c2cnnnc2)CCC[C@@H](Cl)N1